## Computed bonds broken and formed (gas phase, 298.15 K, bond dissociation enthalpies in kJ/mol, ±2 kJ/mol)

COC(=O)CNCC#N + ammonia (N) → N#CCNCN + methyl formate (COC=O): ΔH 48.9 kJ/mol
  broken: C-C in COC(=O)CNCC#N 364.8, N-H in ammonia (N) 448.6
  formed: C-N in N#CCNCN 348.6, C-H in methyl formate (COC=O) 415.9